## Reaction enthalpies from bond strengths, calculated (gas phase, 298.15 K, bond dissociation enthalpies in kJ/mol, ±2 kJ/mol)

CCC1CN(C(=O)OC)CCO1 + chlorine (ClCl) → COC(=O)N1CCOC(CCCl)C1 + hydrogen chloride (Cl)
Broken: C-H in CCC1CN(C(=O)OC)CCO1 425, Cl-Cl in chlorine (ClCl) 242
Formed: C-Cl in COC(=O)N1CCOC(CCCl)C1 355, H-Cl in hydrogen chloride (Cl) 431
ΔH = 667 - 786 = -119 kJ/mol

CCC1CN(C2CC2)CCO1 + hydrogen fluoride (F) → CCF + C1CN(C2CC2)CCO1
Broken: C-C in CCC1CN(C2CC2)CCO1 371, F-H in hydrogen fluoride (F) 570
Formed: C-F in CCF 473, C-H in C1CN(C2CC2)CCO1 406
ΔH = 941 - 879 = 62 kJ/mol

CCC1CN(CO)CCO1 + hydrogen chloride (Cl) → chloroethane (CCCl) + OCN1CCOCC1
Broken: C-C in CCC1CN(CO)CCO1 371, Cl-H in hydrogen chloride (Cl) 431
Formed: C-Cl in chloroethane (CCCl) 354, C-H in OCN1CCOCC1 406
ΔH = 802 - 760 = 42 kJ/mol

CCC1CN(Cc2ccccc2)CCO1 + chlorine (ClCl) → hydrogen chloride (Cl) + CCC1CN(Cc2ccccc2)CC(Cl)O1
Broken: H-C in CCC1CN(Cc2ccccc2)CCO1 406, Cl-Cl in chlorine (ClCl) 242
Formed: H-Cl in hydrogen chloride (Cl) 431, C-Cl in CCC1CN(Cc2ccccc2)CC(Cl)O1 348
ΔH = 648 - 779 = -131 kJ/mol

CCC1CN(NC(C)=O)CCO1 + hydrogen bromide (Br) → CCC1CN(Br)CCO1 + acetamide (CC(N)=O)
Broken: N-N in CCC1CN(NC(C)=O)CCO1 298, Br-H in hydrogen bromide (Br) 365
Formed: N-Br in CCC1CN(Br)CCO1 201, N-H in acetamide (CC(N)=O) 467
ΔH = 663 - 668 = -5 kJ/mol